A relaxed molecule: calculated positions (bohr); atoms in the order of the SMILES, hydrogens last

N#C[C@@](O)(CCc1ccccc1)C(F)F

26
N#C[C@@](O)(CCc1ccccc1)C(F)F
N -5.708 -1.329 2.246
C -4.279 0.278 1.862
C -2.363 2.255 1.327
O -0.207 1.874 2.834
C -1.808 2.373 -1.513
C -1.283 -0.192 -2.750
C 0.949 -1.569 -1.639
C 0.608 -3.638 -0.043
C 2.674 -4.845 1.054
C 5.109 -3.997 0.561
C 5.472 -1.940 -1.040
C 3.408 -0.736 -2.125
C -3.424 4.781 2.265
F -1.867 6.669 1.554
F -5.704 5.214 1.193
H 0.700 0.427 2.200
H -3.425 3.250 -2.445
H -0.194 3.630 -1.732
H -0.949 0.146 -4.756
H -2.962 -1.378 -2.610
H -1.288 -4.300 0.354
H 2.375 -6.442 2.290
H 6.714 -4.931 1.410
H 7.361 -1.273 -1.439
H 3.704 0.865 -3.363
H -3.613 4.807 4.312